Geometry and vibrations (calculated, isolated molecules, Å, at the energy minimum)

C#Cc1nc(C(C)=O)nc(OC)c1C(=O)Nc1ccccc1, C16H13N3O3

35
C#Cc1nc(C(C)=O)nc(OC)c1C(=O)Nc1ccccc1 C16H13N3O3
C 0.4797 -0.4599 4.0914
C 0.4999 0.1857 3.0744
C 0.4838 1.0287 1.9175
N 0.5103 2.3545 2.1731
C 0.4617 3.1591 1.1265
C 0.5069 4.6503 1.4081
C 0.6394 5.0645 2.8443
O 0.4367 5.4358 0.4931
N 0.3657 2.7967 -0.1557
C 0.3272 1.5031 -0.3925
O 0.2092 1.0891 -1.6599
C 0.1800 2.1166 -2.6642
C 0.4056 0.5234 0.6204
C 0.4553 -0.9620 0.3813
O 1.1543 -1.6732 1.0756
N -0.3576 -1.4028 -0.6178
C -0.5347 -2.7211 -1.0732
C 0.0234 -3.8368 -0.4487
C -0.2299 -5.1012 -0.9720
C -1.0243 -5.2708 -2.0983
C -1.5769 -4.1531 -2.7157
C -1.3344 -2.8870 -2.2072
H 0.4759 -1.0526 4.9724
H 0.6416 6.1481 2.8973
H -0.1775 4.6501 3.4321
H 1.5580 4.6589 3.2656
H 0.0986 1.5819 -3.6034
H 1.0932 2.7029 -2.6275
H -0.6713 2.7730 -2.5105
H -0.7695 -0.6876 -1.1934
H 0.6423 -3.7091 0.4222
H 0.2048 -5.9626 -0.4847
H -1.2113 -6.2593 -2.4918
H -2.1979 -4.2653 -3.5929
H -1.7679 -2.0178 -2.6860

Harmonic vibrations (cm^-1): 18, 26, 30, 40, 54, 77, 107, 123, 140, 144, 153, 168, 184, 195, 221, 246, 281, 290, 326, 353, 376, 412, 413, 439, 452, 496, 516, 535, 563, 572, 617, 625, 642, 650, 676, 688, 697, 702, 728, 762, 768, 825, 842, 846, 895, 921, 934, 949, 984, 1001, 1005, 1016, 1046, 1050, 1087, 1107, 1124, 1174, 1184, 1186, 1200, 1222, 1256, 1266, 1281, 1346, 1357, 1386, 1397, 1407, 1436, 1467, 1474, 1478, 1494, 1498, 1506, 1535, 1584, 1588, 1602, 1650, 1653, 1747, 1776, 2177, 3059, 3072, 3131, 3161, 3166, 3172, 3184, 3187, 3197, 3211, 3257, 3462, 3615
Zero-point energy: 689.9 kJ/mol
Entropy at 298.15 K (vibrations below 60 cm^-1 counted as 60): 618.3 J/(mol K)
Rotational constants (GHz): 0.605, 0.149, 0.123

O=C(N[C@@H]1C[C@H]2CS[C@@]2(C#C[N+](=O)[O-])O1)c1ncccn1, C12H10N4O4S

31
O=C(N[C@@H]1C[C@H]2CS[C@@]2(C#C[N+](=O)[O-])O1)c1ncccn1 C12H10N4O4S
O -0.7769 2.8222 -0.1138
C -0.1242 2.1222 0.6248
N -0.1977 0.7593 0.6689
C -0.9503 0.0246 -0.2741
C -1.6620 -1.1980 0.2955
C -1.8716 -2.0765 -0.9282
C -3.0759 -1.7063 -1.8102
S -2.0144 -1.0442 -3.1458
C -0.7538 -1.5668 -1.8964
C 0.1908 -2.5332 -2.4227
C 0.9424 -3.3644 -2.8582
N 1.8092 -4.3357 -3.3637
O 2.9327 -3.9688 -3.6762
O 1.3696 -5.4750 -3.4479
O -0.0592 -0.5384 -1.2598
C 0.8530 2.6935 1.6352
N 1.5595 1.8130 2.3485
C 2.4197 2.3224 3.2311
C 2.5700 3.6890 3.4002
C 1.7810 4.5064 2.6023
N 0.9166 4.0189 1.7133
H 0.4622 0.2894 1.2690
H -1.6344 0.7162 -0.7674
H -2.5899 -0.9344 0.7984
H -0.9992 -1.6876 1.0100
H -1.8058 -3.1392 -0.7130
H -3.7266 -0.9471 -1.3819
H -3.6663 -2.5563 -2.1375
H 2.9958 1.6133 3.8105
H 3.2667 4.0970 4.1160
H 1.8391 5.5846 2.6730

Harmonic vibrations (cm^-1): 16, 19, 20, 40, 53, 58, 66, 93, 120, 144, 164, 190, 235, 272, 298, 333, 380, 388, 403, 438, 454, 465, 471, 530, 573, 596, 614, 638, 653, 678, 708, 730, 738, 751, 756, 818, 846, 852, 876, 900, 917, 943, 974, 1005, 1011, 1014, 1020, 1039, 1082, 1087, 1096, 1118, 1145, 1164, 1169, 1214, 1228, 1231, 1241, 1287, 1301, 1310, 1326, 1341, 1367, 1377, 1414, 1455, 1473, 1485, 1502, 1559, 1573, 1609, 1623, 1785, 2316, 3061, 3077, 3088, 3117, 3129, 3144, 3183, 3187, 3224, 3596
Zero-point energy: 580.1 kJ/mol
Entropy at 298.15 K (vibrations below 60 cm^-1 counted as 60): 596.3 J/(mol K)
Rotational constants (GHz): 0.472, 0.124, 0.107

O=C(N[C@@H]1C[C@H]2CS[C@]2(C#C[N+](=O)[O-])O1)c1ncccn1, C12H10N4O4S

31
O=C(N[C@@H]1C[C@H]2CS[C@]2(C#C[N+](=O)[O-])O1)c1ncccn1 C12H10N4O4S
O 1.9019 0.1673 0.6917
C 1.4102 0.9404 -0.1004
N 0.0813 1.0310 -0.3847
C -0.8979 0.0962 0.0482
C -0.8467 -0.3179 1.5679
C -0.3992 -1.7551 1.3964
C -0.5434 -3.1290 2.0609
S -0.4771 -3.8701 0.3431
C -1.1242 -2.1400 0.1354
C -2.5825 -2.2386 0.2586
C -3.7811 -2.2866 0.3632
N -5.1662 -2.3867 0.4976
O -5.8381 -2.2021 -0.5076
O -5.5938 -2.6475 1.6150
O -0.7854 -1.1303 -0.7701
C 2.2483 1.9443 -0.8720
N 1.6163 2.6653 -1.8011
C 2.3646 3.5269 -2.4908
C 3.7216 3.6697 -2.2519
C 4.2662 2.8740 -1.2530
N 3.5379 2.0031 -0.5555
H -0.1499 1.6491 -1.1468
H -1.8691 0.5293 -0.1828
H -1.8446 -0.2250 1.9930
H -0.1468 0.3052 2.1138
H 0.6424 -1.7020 1.0816
H -1.5130 -3.3307 2.5089
H 0.2695 -3.4484 2.7031
H 1.8579 4.1099 -3.2481
H 4.3245 4.3666 -2.8133
H 5.3167 2.9317 -1.0003

Harmonic vibrations (cm^-1): 20, 25, 28, 34, 54, 77, 88, 124, 150, 157, 166, 207, 248, 267, 288, 315, 365, 403, 420, 447, 466, 488, 492, 542, 572, 592, 609, 636, 638, 654, 672, 712, 738, 744, 771, 806, 818, 852, 859, 876, 901, 931, 981, 1005, 1011, 1015, 1023, 1043, 1080, 1088, 1105, 1123, 1135, 1153, 1162, 1217, 1222, 1235, 1246, 1279, 1298, 1327, 1333, 1341, 1370, 1418, 1438, 1453, 1473, 1492, 1494, 1570, 1573, 1610, 1624, 1780, 2293, 3078, 3089, 3094, 3099, 3163, 3174, 3183, 3188, 3223, 3594
Zero-point energy: 581.1 kJ/mol
Entropy at 298.15 K (vibrations below 60 cm^-1 counted as 60): 584.8 J/(mol K)
Rotational constants (GHz): 0.644, 0.123, 0.111

CC(C)C[C@@H](CO)C1CCC1, C10H20O

31
CC(C)C[C@@H](CO)C1CCC1 C10H20O
C 2.9482 0.6075 1.7316
C 1.7866 -0.3029 1.3518
C 2.3055 -1.5709 0.6841
C 0.8089 0.4591 0.4597
C -0.4427 -0.3011 0.0209
C -1.2296 -0.8540 1.1958
O -1.5623 0.2242 2.0648
C -1.3165 0.5875 -0.8442
C -0.7738 1.0482 -2.2166
C -2.2029 0.8938 -2.7804
C -2.5228 -0.0328 -1.5868
H 2.5918 1.5117 2.2251
H 3.5038 0.9077 0.8408
H 3.6423 0.1035 2.4045
H 1.2660 -0.5812 2.2727
H 2.7817 -1.3298 -0.2691
H 3.0482 -2.0637 1.3120
H 1.5094 -2.2884 0.4870
H 1.3440 0.7853 -0.4388
H 0.4916 1.3647 0.9819
H -0.1475 -1.1634 -0.5882
H -2.1373 -1.3414 0.8262
H -0.6374 -1.6032 1.7293
H -2.1085 -0.1170 2.7734
H -1.6460 1.4520 -0.2646
H -0.1027 0.2947 -2.6339
H -0.2972 2.0239 -2.2820
H -2.7558 1.8291 -2.7102
H -2.3140 0.4894 -3.7837
H -3.5056 0.0446 -1.1265
H -2.3256 -1.0771 -1.8370

Harmonic vibrations (cm^-1): 53, 65, 77, 105, 111, 163, 216, 224, 240, 248, 271, 295, 331, 374, 412, 434, 485, 617, 644, 766, 791, 836, 858, 908, 919, 932, 939, 959, 962, 976, 988, 1014, 1042, 1060, 1105, 1128, 1148, 1165, 1197, 1202, 1206, 1222, 1233, 1256, 1265, 1268, 1280, 1289, 1298, 1302, 1343, 1368, 1379, 1397, 1407, 1415, 1422, 1449, 1482, 1483, 1489, 1495, 1501, 1510, 1516, 1517, 1528, 3000, 3009, 3013, 3023, 3024, 3029, 3041, 3043, 3044, 3062, 3067, 3070, 3094, 3100, 3107, 3109, 3109, 3112, 3129, 3862
Zero-point energy: 751.4 kJ/mol
Entropy at 298.15 K (vibrations below 60 cm^-1 counted as 60): 471.3 J/(mol K)
Rotational constants (GHz): 1.616, 0.613, 0.525